Conformers (calculated, gas phase, atoms numbered as in the SMILES, hydrogens last, ±0.004 eV):

C=C[C@H](C)O/C=C/c1ccc(Cl)cc1:

conformer	shape	energy above the lowest (eV)
1	C1-C2-C3-C4 -105°; C2-C3-O5-C6 -76°; C3-O5-C6-C7 3°; C6-C7-C8-C9 26°	0.000
2	C1-C2-C3-C4 -107°; C2-C3-O5-C6 -74°; C3-O5-C6-C7 0°; C6-C7-C8-C9 -23°	0.006
3	C1-C2-C3-C4 -120°; C2-C3-O5-C6 -70°; C3-O5-C6-C7 -170°; C6-C7-C8-C9 -160°	0.015
4	C1-C2-C3-C4 114°; C2-C3-O5-C6 -76°; C3-O5-C6-C7 179°; C6-C7-C8-C9 -160°	0.020
5	C1-C2-C3-C4 124°; C2-C3-O5-C6 -157°; C3-O5-C6-C7 -1°; C6-C7-C8-C9 156°	0.039

NC(=O)c1ncc(Cc2ccccc2)cn1:

conformer	shape	energy above the lowest (eV)
1	H17-N1-C2-O3 -1°; N1-C2-C4-N5 -1°; C6-C7-C8-C9 -55°; C7-C8-C9-C10 -66°	0.000
2	H17-N1-C2-O3 179°; N1-C2-C4-N5 180°; C6-C7-C8-C9 118°; C7-C8-C9-C10 -53°	0.001
3	H17-N1-C2-O3 -179°; N1-C2-C4-N5 -1°; C6-C7-C8-C9 -1°; C7-C8-C9-C10 -89°	0.005
4	H17-N1-C2-O3 179°; N1-C2-C4-N5 -179°; C6-C7-C8-C9 -55°; C7-C8-C9-C10 -56°	0.006
5	H17-N1-C2-O3 -1°; N1-C2-C4-N5 179°; C6-C7-C8-C9 -35°; C7-C8-C9-C10 -71°	0.009